Computed conformers of O=C(N[C@@]12CCCS[C@@H]1[C@H]1CCS[C@H]1C2)C1CCCCC1 (gas phase, atoms numbered as in the SMILES, hydrogens last, ±0.1 kcal/mol):

conformer: shape | energy above the lowest (kcal/mol)
- 1: O1-C2-N3-C4 -9°; C2-N3-C4-C5 -175°; O1-C2-C16-C17 -49°; N3 on C4 axial; C15 on C4 equatorial; C10 on C9 axial; C2 on C16 equatorial | 0.00
- 2: O1-C2-N3-C4 -7°; C2-N3-C4-C5 -175°; O1-C2-C16-C17 113°; N3 on C4 axial; C15 on C4 equatorial; C10 on C9 axial; C2 on C16 equatorial | 1.28
- 3: O1-C2-N3-C4 -14°; C2-N3-C4-C5 63°; O1-C2-C16-C17 -43° | 1.95
- 4: O1-C2-N3-C4 10°; C2-N3-C4-C5 64°; O1-C2-C16-C17 -108° | 2.77
- 5: O1-C2-N3-C4 4°; C2-N3-C4-C5 69°; O1-C2-C16-C17 -18° | 2.96